## Computed conformers (gas phase, atoms numbered as in the SMILES, hydrogens last, machine-learned potential, ±0.1 kcal/mol)

### O=C(O)N([SiH3])Cc1ccccc1

conformer: shape | ΔE (kcal/mol)
1: O1-C2-O3-H13 0°; O1-C2-N4-Si5 -176°; C2-N4-C6-C7 -94°; N4-C6-C7-C8 74° | 0.00
2: O1-C2-O3-H13 1°; O1-C2-N4-Si5 2°; C2-N4-C6-C7 -97°; N4-C6-C7-C8 -107° | 0.82
3: O1-C2-O3-H13 1°; O1-C2-N4-Si5 -1°; C2-N4-C6-C7 77°; N4-C6-C7-C8 -117° | 0.83
4: O1-C2-O3-H13 -165°; O1-C2-N4-Si5 1°; C2-N4-C6-C7 -66°; N4-C6-C7-C8 -46° | 5.38

### CS(=O)(=O)/C=C/C(F)(F)c1cncc(COC[C@H](O)NO)n1

1: C1-S2-C5-C6 9°; C5-C6-C7-F8 -111°; C6-C7-C10-C11 132°; C13-C14-C15-O16 -81°; C14-C15-O16-C17 -67°; hydrogen bond N20-H···N22 2.27 Å; hydrogen bond O21-H···O4 1.87 Å | 0.00
2: C1-S2-C5-C6 -115°; C5-C6-C7-F8 12°; C6-C7-C10-C11 -119°; C13-C14-C15-O16 23°; C14-C15-O16-C17 74° | 1.60
3: C1-S2-C5-C6 115°; C5-C6-C7-F8 123°; C6-C7-C10-C11 126°; C13-C14-C15-O16 66°; C14-C15-O16-C17 70°; hydrogen bond O19-H···O16 2.22 Å; hydrogen bond O21-H···O19 2.18 Å | 3.01
4: C1-S2-C5-C6 -104°; C5-C6-C7-F8 -119°; C6-C7-C10-C11 176°; C13-C14-C15-O16 -122°; C14-C15-O16-C17 -106°; hydrogen bond O19-H···O16 2.07 Å; hydrogen bond N20-H···O4 2.07 Å | 3.32
5: C1-S2-C5-C6 -84°; C5-C6-C7-F8 37°; C6-C7-C10-C11 -152°; C13-C14-C15-O16 -92°; C14-C15-O16-C17 -61° | 3.67

### CS(=O)(=O)/C=C\C(F)(F)c1cncc(COC[C@H](O)NO)n1

1: C1-S2-C5-C6 -87°; C5-C6-C7-F8 167°; C6-C7-C10-C11 157°; C13-C14-C15-O16 -70°; C14-C15-O16-C17 -55°; hydrogen bond O19-H···O4 2.10 Å; hydrogen bond N20-H···N22 2.30 Å | 0.00
2: C1-S2-C5-C6 -90°; C5-C6-C7-F8 46°; C6-C7-C10-C11 141°; C13-C14-C15-O16 -11°; C14-C15-O16-C17 177°; hydrogen bond O19-H···O16 2.15 Å; hydrogen bond O21-H···O19 2.15 Å | 1.46
3: C1-S2-C5-C6 129°; C5-C6-C7-F8 -72°; C6-C7-C10-C11 -159°; C13-C14-C15-O16 56°; C14-C15-O16-C17 169°; hydrogen bond O19-H···O3 1.94 Å; hydrogen bond O21-H···O19 2.14 Å | 2.00
4: C1-S2-C5-C6 89°; C5-C6-C7-F8 -45°; C6-C7-C10-C11 -144°; C13-C14-C15-O16 14°; C14-C15-O16-C17 78° | 2.09
5: C1-S2-C5-C6 -149°; C5-C6-C7-F8 -163°; C6-C7-C10-C11 -155°; C13-C14-C15-O16 35°; C14-C15-O16-C17 104°; hydrogen bond O19-H···O3 2.18 Å | 3.56

### O/N=C(/F)[C@]12S[C@@H](S[C@]34CCCCS[C@H]3CSCC4)C[C@H]1[C@H]2F

1: H24-O1-N2-C3 178°; N2-C3-C5-S6 -111°; S6-C7-S8-C9 -95°; C7-S8-C9-C10 54°; S8 on C9 axial; C10 on C9 equatorial; S14 on C15 axial | 0.00
2: H24-O1-N2-C3 -179°; N2-C3-C5-S6 72°; S6-C7-S8-C9 -101°; C7-S8-C9-C10 58° | 2.19
3: H24-O1-N2-C3 -179°; N2-C3-C5-S6 76°; S6-C7-S8-C9 -88°; C7-S8-C9-C10 -58°; S8 on C9 axial; C10 on C9 equatorial; S14 on C15 axial | 2.65
4: H24-O1-N2-C3 177°; N2-C3-C5-S6 -109°; S6-C7-S8-C9 -83°; C7-S8-C9-C10 40°; S8 on C9 equatorial; C10 on C9 axial; S14 on C15 equatorial | 3.44
5: H24-O1-N2-C3 177°; N2-C3-C5-S6 -106°; S6-C7-S8-C9 -168°; C7-S8-C9-C10 161°; S8 on C9 equatorial; C10 on C9 axial; S14 on C15 equatorial | 4.51

### CN(C)NC(=O)NC1CCC1

1: C1-N2-N4-C5 -148°; N2-N4-C5-O6 -161°; N4-C5-N7-C8 171°; C5-N7-C8-C9 149° | 0.00
2: C1-N2-N4-C5 -90°; N2-N4-C5-O6 161°; N4-C5-N7-C8 -174°; C5-N7-C8-C9 53° | 0.57
3: C1-N2-N4-C5 -148°; N2-N4-C5-O6 -162°; N4-C5-N7-C8 170°; C5-N7-C8-C9 -76° | 2.05
4: C1-N2-N4-C5 55°; N2-N4-C5-O6 12°; N4-C5-N7-C8 -167°; C5-N7-C8-C9 87° | 4.65

### CC[C@H](C(=O)NCCN)C(=O)OC

1: C1-C2-C3-C4 62°; C2-C3-C4-O5 64°; C3-C4-N6-C7 -180°; C4-N6-C7-C8 141°; N6-C7-C8-N9 58°; hydrogen bond N6-H···O11 1.98 Å | 0.00
2: C1-C2-C3-C4 -173°; C2-C3-C4-O5 87°; C3-C4-N6-C7 175°; C4-N6-C7-C8 -82°; N6-C7-C8-N9 177°; hydrogen bond N6-H···O11 2.04 Å | 0.12
3: C1-C2-C3-C4 -172°; C2-C3-C4-O5 5°; C3-C4-N6-C7 176°; C4-N6-C7-C8 166°; N6-C7-C8-N9 56° | 0.34
4: C1-C2-C3-C4 -174°; C2-C3-C4-O5 87°; C3-C4-N6-C7 174°; C4-N6-C7-C8 -137°; N6-C7-C8-N9 -57° | 0.97
5: C1-C2-C3-C4 -65°; C2-C3-C4-O5 -47°; C3-C4-N6-C7 172°; C4-N6-C7-C8 -78°; N6-C7-C8-N9 176° | 2.12